Geometry and vibrations of O=C(C(=O)[N+](=O)[O-])C1CCC1, C6H7NO4, calculated (isolated molecules, Å, at the energy minimum)

18
O=C(C(=O)[N+](=O)[O-])C1CCC1 C6H7NO4
O 1.36 -3.29 -1.01
C -1.53 1.04 0.62
N 1.70 -2.88 0.09
H 0.86 1.61 -1.28
H 0.63 1.05 1.10
O -0.67 -1.79 0.81
C 0.15 -0.94 0.56
H -2.24 0.25 0.37
O 2.55 -0.69 0.18
H -2.06 2.11 -1.30
H -0.94 2.97 -0.23
C -0.06 1.12 -0.97
H -0.34 0.36 -1.71
C -1.26 1.99 -0.57
O 2.13 -3.52 1.03
C -0.09 0.53 0.47
C 1.59 -1.38 0.27
H -1.80 1.47 1.58

Frequencies (harmonic, cm-1): 15, 43, 66, 107, 124, 176, 223, 269, 290, 365, 478, 498, 587, 666, 717, 779, 807, 815, 862, 911, 945, 964, 972, 1034, 1070, 1132, 1196, 1215, 1232, 1251, 1266, 1282, 1285, 1387, 1403, 1488, 1494, 1519, 1622, 1779, 1844, 3069, 3079, 3083, 3087, 3134, 3145, 3153
Zero-point energy: 82.8 kcal/mol
Entropy at 298.15 K (vibrations below 60 cm^-1 counted as 60): 433.2 J/(mol K)
Rotational constants (GHz): 2.587, 0.647, 0.602